Conformers (computed, gas phase, atoms numbered as in the SMILES, hydrogens last, ±0.4 kJ/mol)

CN(C)CC=C=Cc1ccc(F)cc1:

| conformer | shape | relative energy (kJ/mol) |
| --- | --- | --- |
| 1 | C1-N2-C4-C5 69°; N2-C4-C5-C6 -126°; C6-C7-C8-C9 -176° | 0.0 |
| 2 | C1-N2-C4-C5 -68°; N2-C4-C5-C6 128°; C6-C7-C8-C9 -178° | 0.7 |
| 3 | C1-N2-C4-C5 63°; N2-C4-C5-C6 118°; C6-C7-C8-C9 2° | 3.3 |
| 4 | C1-N2-C4-C5 63°; N2-C4-C5-C6 113°; C6-C7-C8-C9 -10° | 3.6 |
| 5 | C1-N2-C4-C5 63°; N2-C4-C5-C6 113°; C6-C7-C8-C9 0° | 4.5 |

C=C[C@@H]1C[C@@H]1CC(=O)O:

| conformer | shape | relative energy (kJ/mol) |
| --- | --- | --- |
| 1 | C1-C2-C3-C4 -18°; C4-C5-C6-C7 -151°; C5-C6-C7-O8 6°; C6-C7-O9-H19 -180° | 0.0 |
| 2 | C1-C2-C3-C4 -152°; C4-C5-C6-C7 -155°; C5-C6-C7-O8 -18°; C6-C7-O9-H19 178° | 1.1 |
| 3 | C1-C2-C3-C4 -150°; C4-C5-C6-C7 95°; C5-C6-C7-O8 13°; C6-C7-O9-H19 -178° | 1.7 |
| 4 | C1-C2-C3-C4 -17°; C4-C5-C6-C7 85°; C5-C6-C7-O8 6°; C6-C7-O9-H19 -179° | 3.0 |
| 5 | C1-C2-C3-C4 -15°; C4-C5-C6-C7 74°; C5-C6-C7-O8 -104°; C6-C7-O9-H19 -178° | 3.9 |

CS(=O)(=O)CC1(B(O)O)CCOCC1:

| conformer | shape | relative energy (kJ/mol) |
| --- | --- | --- |
| 1 | C1-S2-C5-C6 90°; S2-C5-C6-B7 65°; C5-C6-B7-O8 67°; C6-B7-O8-H20 -177°; C6-B7-O9-H21 20°; C5 on C6 equatorial; B7 on C6 axial | 0.0 |
| 2 | C1-S2-C5-C6 162°; S2-C5-C6-B7 -61°; C5-C6-B7-O8 -55°; C6-B7-O8-H20 177°; C6-B7-O9-H21 -176°; C5 on C6 equatorial; B7 on C6 axial | 2.6 |
| 3 | C1-S2-C5-C6 -90°; S2-C5-C6-B7 -57°; C5-C6-B7-O8 -50°; C6-B7-O8-H20 177°; C6-B7-O9-H21 -177°; C5 on C6 equatorial; B7 on C6 axial | 3.6 |

C=C(C)c1ccc(CC#N)s1:

| conformer | shape | relative energy (kJ/mol) |
| --- | --- | --- |
| 1 | C1-C2-C4-C5 -180°; C6-C7-C8-C9 112° | 0.0 |
| 2 | C1-C2-C4-C5 23°; C6-C7-C8-C9 3° | 2.2 |
| 3 | C1-C2-C4-C5 24°; C6-C7-C8-C9 -111° | 4.9 |